## Calculated electron affinities of radicals (gas phase, 298.15 K, machine-learned potential, ±0.6 kcal/mol)

radical	anion	electron affinity (kcal/mol)
C=CCNC(=O)[C](C=C)Cc1ccccc1	C=CCNC(=O)[C-](C=C)Cc1ccccc1	41.9
C=C[C](NC(=O)c1ccccc1)C(N)=O	C=C[C-](NC(=O)c1ccccc1)C(N)=O	45.1
C=CC[N]C(=O)C(C=C)Cc1ccccc1	C=CC[N-]C(=O)C(C=C)Cc1ccccc1	69.1
C=CC([N]C(=O)c1ccccc1)C(N)=O	C=CC([N-]C(=O)c1ccccc1)C(N)=O	81.3
C=CC(NC(=O)c1ccccc1)C([NH])=O	C=CC(NC(=O)c1ccccc1)C([NH-])=O	82.2